Vibrations (calculated, gas phase, harmonic):

**Oc1cscn1, C3H3NOS**

Frequencies (harmonic, cm-1): 262, 383, 408, 501, 570, 676, 705, 716, 821, 876, 893, 977, 1151, 1230, 1285, 1407, 1455, 1625, 3240, 3282, 3823
Zero-point energy: 157.2 kJ/mol
Entropy at 298.15 K (vibrations below 60 cm^-1 counted as 60): 304.2 J/(mol K)
Rotational constants (GHz): 7.673, 2.650, 1.970

**CCCN=[N+]=[N-], C3H7N3**

Frequencies (harmonic, cm-1): 36, 130, 207, 227, 332, 465, 575, 674, 777, 868, 900, 947, 1063, 1114, 1166, 1260, 1300, 1317, 1376, 1396, 1423, 1494, 1502, 1511, 1515, 2171, 3032, 3042, 3044, 3074, 3117, 3124, 3128
Zero-point energy: 283.0 kJ/mol
Entropy at 298.15 K (vibrations below 60 cm^-1 counted as 60): 339.6 J/(mol K)
Rotational constants (GHz): 7.117, 2.258, 2.040

**Fc1ccc(C2CCC2)s1, C8H9FS**

Frequencies (harmonic, cm-1): 29, 100, 104, 216, 232, 330, 385, 389, 521, 524, 577, 582, 691, 724, 741, 786, 801, 849, 869, 919, 938, 949, 1004, 1039, 1043, 1127, 1204, 1213, 1228, 1242, 1251, 1252, 1257, 1275, 1281, 1331, 1396, 1484, 1492, 1517, 1555, 1619, 3055, 3058, 3064, 3071, 3120, 3124, 3138, 3211, 3243
Zero-point energy: 395.7 kJ/mol
Entropy at 298.15 K (vibrations below 60 cm^-1 counted as 60): 394.6 J/(mol K)
Rotational constants (GHz): 3.168, 0.650, 0.588

**NC(=O)C=C=CCc1ccc(C(F)(F)F)cc1, C12H10F3NO**

Frequencies (harmonic, cm-1): 5, 17, 29, 54, 67, 83, 129, 164, 198, 225, 261, 324, 340, 345, 390, 406, 415, 423, 488, 522, 532, 574, 585, 601, 604, 617, 645, 690, 750, 772, 812, 839, 859, 865, 889, 906, 920, 978, 995, 1022, 1038, 1090, 1102, 1123, 1129, 1178, 1190, 1205, 1210, 1230, 1276, 1323, 1338, 1351, 1361, 1370, 1431, 1450, 1490, 1558, 1622, 1631, 1668, 1761, 2012, 3058, 3112, 3149, 3175, 3181, 3193, 3201, 3218, 3593, 3727
Zero-point energy: 520.8 kJ/mol
Entropy at 298.15 K (vibrations below 60 cm^-1 counted as 60): 535.6 J/(mol K)
Rotational constants (GHz): 0.887, 0.197, 0.170

**O=Cc1cccc(/C=C/CC(=O)O)c1, C11H10O3**

Frequencies (harmonic, cm-1): 16, 33, 52, 80, 109, 124, 181, 224, 248, 286, 297, 399, 442, 446, 497, 524, 545, 631, 639, 657, 661, 697, 786, 793, 830, 902, 928, 936, 946, 982, 990, 1002, 1015, 1022, 1110, 1115, 1158, 1172, 1192, 1214, 1265, 1295, 1318, 1328, 1344, 1357, 1411, 1424, 1457, 1477, 1523, 1634, 1649, 1715, 1755, 1820, 2932, 3034, 3105, 3144, 3177, 3182, 3187, 3193, 3207, 3772
Zero-point energy: 488.0 kJ/mol
Entropy at 298.15 K (vibrations below 60 cm^-1 counted as 60): 481.2 J/(mol K)
Rotational constants (GHz): 1.826, 0.243, 0.219

**O=Cc1cccc(/C=C\CC(=O)O)c1, C11H10O3**

Frequencies (harmonic, cm-1): 30, 41, 68, 106, 108, 138, 194, 206, 258, 310, 408, 439, 450, 453, 472, 545, 576, 628, 656, 664, 708, 739, 764, 784, 823, 910, 933, 944, 955, 970, 1000, 1013, 1018, 1023, 1040, 1118, 1155, 1170, 1193, 1240, 1257, 1272, 1308, 1333, 1348, 1383, 1411, 1436, 1474, 1490, 1522, 1631, 1647, 1697, 1756, 1813, 2930, 3072, 3148, 3154, 3175, 3182, 3187, 3193, 3207, 3768
Zero-point energy: 490.7 kJ/mol
Entropy at 298.15 K (vibrations below 60 cm^-1 counted as 60): 470.8 J/(mol K)
Rotational constants (GHz): 1.859, 0.309, 0.272